Reaction energies (computed, gas phase, 298.15 K, machine-learned potential, ±0.7 kcal/mol)

{"reaction": "CCCC(O)CC1CC1 + methane (C) → butane (CCCC) + (2-hydroxyethyl)cyclopropane (OCCC1CC1)", "type": "exchange of groups with methane", "heat_of_reaction_kcal_per_mol": 7.1}
{"reaction": "C=CCNC=CCF + hydrogen ([H][H]) → C=CCNCCCF", "type": "hydrogenation of the C=C bond", "heat_of_reaction_kcal_per_mol": -22.8}
{"reaction": "C=Cc1ccccc1SC + nitric acid (O[N+](=O)[O-]) → C=Cc1c(SC)cccc1[N+](=O)[O-] + water (O)", "type": "nitration of the aromatic ring with nitric acid", "heat_of_reaction_kcal_per_mol": -24.5}
{"reaction": "FC(F)(F)c1cnno1 + chlorine (ClCl) → FC(F)(F)c1onnc1Cl + hydrogen chloride (Cl)", "type": "chlorination of the aromatic ring", "heat_of_reaction_kcal_per_mol": -21.5}
{"reaction": "CC(=O)CCc1cccc(NC(C)=O)c1 + methylamine (CN) → CN=C(C)CCc1cccc(NC(C)=O)c1 + water (O)", "type": "imine formation with methylamine", "heat_of_reaction_kcal_per_mol": 0.9}
{"reaction": "CN(C)c1cccc(C=CCC=O)c1 + water (O) → CN(C)c1cccc(C=CCC(O)O)c1", "type": "hydration of the carbonyl group", "heat_of_reaction_kcal_per_mol": -9.2}